Calculated conformers of COCCC(=O)/C=C/[S@](C)=O (isolated molecules, atoms numbered as in the SMILES, hydrogens last, ±0.004 eV):

| conformer | shape | relative energy (eV) |
| --- | --- | --- |
| 1 | C1-O2-C3-C4 -179°; O2-C3-C4-C5 -180°; C3-C4-C5-O6 -1°; C4-C5-C7-C8 179°; C7-C8-S9-C10 119° | 0.000 |
| 2 | C1-O2-C3-C4 178°; O2-C3-C4-C5 -68°; C3-C4-C5-O6 -78°; C4-C5-C7-C8 -18°; C7-C8-S9-C10 116° | 0.014 |
| 3 | C1-O2-C3-C4 -178°; O2-C3-C4-C5 61°; C3-C4-C5-O6 84°; C4-C5-C7-C8 -177°; C7-C8-S9-C10 118° | 0.022 |
| 4 | C1-O2-C3-C4 -180°; O2-C3-C4-C5 -178°; C3-C4-C5-O6 -104°; C4-C5-C7-C8 -178°; C7-C8-S9-C10 119° | 0.056 |